Heats of reaction (computed, isolated molecules, 298.15 K, ±0.6 kcal/mol)

reaction: type; heat of reaction (kcal/mol); Gibbs energy of reaction (kcal/mol)
NC(=O)C(Cl)C(=O)OCCl + Cl → NC(=O)CC(=O)OCCl + ClCl: reverse of the chlorination of a saturated carbon; 22.0; 21.6
NC(=O)CC(=O)OCO + Cl → NC(=O)CC(=O)OCCl + O: reverse of the exchange of chlorine for hydroxyl; 2.5; 1.5
NC(=O)C(Cl)C(=O)OCO + Cl → NC(=O)CC(=O)OCO + ClCl: reverse of the chlorination of a saturated carbon; 22.4; 22.1
CCC(=O)OCO + NC=O → NC(=O)CC(=O)OCO + C: reverse of the exchange of groups with methane; -7.6; -4.8